**Conformers (calculated, gas phase, atoms numbered as in the SMILES, hydrogens last, from a machine-learned potential, ±0.004 eV)**

C=C[C@]1(Br)[C@H](Br)C[C@@]2(Br)[C@H](CSC)CNC[C@H]12

conformer,shape,relative energy (eV)
1,C1-C2-C3-Br4 -10°; C8-C10-C11-S12 164°; C10-C11-S12-C13 -73°; C7 on C8 equatorial; Br9 on C8 axial; C11 on C10 equatorial; C3 on C17 equatorial,0.000
2,C1-C2-C3-Br4 -9°; C8-C10-C11-S12 66°; C10-C11-S12-C13 69°; C7 on C8 equatorial; Br9 on C8 axial; C11 on C10 equatorial; C3 on C17 equatorial,0.019
3,C1-C2-C3-Br4 -9°; C8-C10-C11-S12 160°; C10-C11-S12-C13 175°; C7 on C8 equatorial; Br9 on C8 axial; C11 on C10 equatorial; C3 on C17 equatorial,0.021
4,C1-C2-C3-Br4 -9°; C8-C10-C11-S12 67°; C10-C11-S12-C13 177°; C7 on C8 equatorial; Br9 on C8 axial; C11 on C10 equatorial; C3 on C17 equatorial,0.035
5,C1-C2-C3-Br4 -9°; C8-C10-C11-S12 170°; C10-C11-S12-C13 99°; C7 on C8 equatorial; Br9 on C8 axial; C11 on C10 equatorial; C3 on C17 equatorial,0.054

C=C[C@]1(Br)[C@@H](Br)C[C@]2(Br)[C@H](CSC)CNC[C@H]12

conformer,shape,relative energy (eV)
1,C1-C2-C3-Br4 119°; C8-C10-C11-S12 159°; C10-C11-S12-C13 -74°; C7 on C8 axial; Br9 on C8 equatorial; C11 on C10 equatorial; C3 on C17 equatorial,0.000
2,C1-C2-C3-Br4 -84°; C8-C10-C11-S12 159°; C10-C11-S12-C13 -75°,0.083
3,C1-C2-C3-Br4 103°; C8-C10-C11-S12 88°; C10-C11-S12-C13 72°,0.107
4,C1-C2-C3-Br4 124°; C8-C10-C11-S12 107°; C10-C11-S12-C13 -179°,0.142
5,C1-C2-C3-Br4 -86°; C8-C10-C11-S12 156°; C10-C11-S12-C13 176°,0.149

C=C[C@]1(Br)[C@@H](Br)C[C@]2(Br)[C@H](CSC)CNC[C@@H]12

conformer,shape,relative energy (eV)
1,C1-C2-C3-Br4 -119°; C8-C10-C11-S12 88°; C10-C11-S12-C13 73°; C7 on C8 equatorial; Br9 on C8 axial; C11 on C10 axial; C3 on C17 equatorial,0.000
2,C1-C2-C3-Br4 -119°; C8-C10-C11-S12 168°; C10-C11-S12-C13 179°; C7 on C8 equatorial; Br9 on C8 axial; C11 on C10 axial; C3 on C17 equatorial,0.009
3,C1-C2-C3-Br4 -119°; C8-C10-C11-S12 93°; C10-C11-S12-C13 -179°; C7 on C8 equatorial; Br9 on C8 axial; C11 on C10 axial; C3 on C17 equatorial,0.010
4,C1-C2-C3-Br4 -118°; C8-C10-C11-S12 170°; C10-C11-S12-C13 -76°; C7 on C8 equatorial; Br9 on C8 axial; C11 on C10 axial; C3 on C17 equatorial,0.040
5,C1-C2-C3-Br4 -118°; C8-C10-C11-S12 -179°; C10-C11-S12-C13 -64°; C7 on C8 equatorial; Br9 on C8 axial; C11 on C10 axial; C3 on C17 equatorial,0.042

C=C[C@]1(Br)[C@H](F)C[C@@]2(OC(F)(F)F)COC[C@H]21

conformer,shape,relative energy (eV)
1,C1-C2-C3-Br4 -123°; C7-C8-O9-C10 55°; C8-O9-C10-F11 162°,0.000
2,C1-C2-C3-Br4 -120°; C7-C8-O9-C10 72°; C8-O9-C10-F11 -50°,0.010
3,C1-C2-C3-Br4 -116°; C7-C8-O9-C10 165°; C8-O9-C10-F11 46°,0.051
4,C1-C2-C3-Br4 -116°; C7-C8-O9-C10 178°; C8-O9-C10-F11 54°,0.051
5,C1-C2-C3-Br4 -113°; C7-C8-O9-C10 171°; C8-O9-C10-F11 39°,0.069

C=C[C@]1(Br)[C@H]2COC[C@]2(OC(F)(F)F)C[C@H]1F

conformer,shape,relative energy (eV)
1,C1-C2-C3-Br4 116°; C8-C9-O10-C11 -57°; C9-O10-C11-F12 -34°,0.000
2,C1-C2-C3-Br4 -105°; C8-C9-O10-C11 -57°; C9-O10-C11-F12 -155°,0.064

C=C[C@]1(Br)[C@H](O)C[C@H](NC)N[C@]1(N)C(F)(F)F

conformer,shape,relative energy (eV)
1,C1-C2-C3-Br4 1°; C3-C5-O6-H22 59°; C7-C8-N9-C10 163°; N11-C12-N13-H31 -56°; N11-C12-C14-F15 -172°; C2 on C3 axial; Br4 on C3 equatorial; O6 on C5 equatorial; N9 on C8 equatorial; N13 on C12 axial; C14 on C12 equatorial,0.000
2,C1-C2-C3-Br4 14°; C3-C5-O6-H22 60°; C7-C8-N9-C10 174°; N11-C12-N13-H31 -61°; N11-C12-C14-F15 178°; C2 on C3 axial; Br4 on C3 equatorial; O6 on C5 equatorial; N9 on C8 equatorial; N13 on C12 axial; C14 on C12 equatorial,0.020
3,C1-C2-C3-Br4 1°; C3-C5-O6-H22 59°; C7-C8-N9-C10 82°; N11-C12-N13-H31 -57°; N11-C12-C14-F15 68°; C2 on C3 axial; Br4 on C3 equatorial; O6 on C5 equatorial; N9 on C8 equatorial; N13 on C12 axial; C14 on C12 equatorial,0.170
4,C1-C2-C3-Br4 -157°; C3-C5-O6-H22 66°; C7-C8-N9-C10 162°; N11-C12-N13-H31 -56°; N11-C12-C14-F15 -47°; C2 on C3 axial; Br4 on C3 equatorial; O6 on C5 equatorial; N9 on C8 equatorial; N13 on C12 axial; C14 on C12 equatorial,0.181
5,C1-C2-C3-Br4 -154°; C3-C5-O6-H22 65°; C7-C8-N9-C10 -47°; N11-C12-N13-H31 -60°; N11-C12-C14-F15 59°; C2 on C3 axial; Br4 on C3 equatorial; O6 on C5 equatorial; N9 on C8 equatorial; N13 on C12 axial; C14 on C12 equatorial,0.185